Computed acidities (isolated molecules, 298.15 K, ±0.5 kcal/mol)

CC(C)CCCC(N)=O

ion formed: atom, deprotonation enthalpy (kcal/mol)
- CC(C)CCCC([NH-])=O: N, 358.9
- CC(C)CC[CH-]C(N)=O: C, 373.7

Sc1ccc(-c2ccccc2)nc1

- [S-]c1ccc(-c2ccccc2)nc1: S, 330.9

CC(C)(C)C(CO)C1(F)CCCc2c[nH]cc21

- CC(C)(C)C(CO)C1(F)CCCc2c[n-]cc21: N, 347.4
- CC(C)(C)C(C[O-])C1(F)CCCc2c[nH]cc21: O, 368.8

CC(=O)CC(O)[Si](C)(C)C

- [CH2-]C(=O)CC(O)[Si](C)(C)C: C, 354.4
- CC(=O)[CH-]C(O)[Si](C)(C)C: C, 355.5
- CC(=O)CC([O-])[Si](C)(C)C: O, 362.0

N#Cc1ccc(C(O)CCN)cc1

- N#Cc1ccc(C([O-])CCN)cc1: O, 357.9

CS(=O)(=O)CN=CCC#N

- CS(=O)(=O)CN=C[CH-]C#N: C, 330.5
- CS(=O)(=O)[CH-]N=CCC#N: C, 349.1
- [CH2-]S(=O)(=O)CN=CCC#N: C, 357.4